Computed bond dissociation enthalpies (isolated molecules, 298.15 K, machine-learned potential, ±2 kJ/mol):

CN(C)c1ccccc1S

bond: radicals formed; bond dissociation enthalpy (kJ/mol)
C-H: CN(C)c1cc[c]cc1S + hydrogen atom ([H]); 473.3
C-H: CN(C)c1ccc[c]c1S + hydrogen atom ([H]); 472.3
C-H: CN(C)c1c[c]ccc1S + hydrogen atom ([H]); 471.7
C-H: CN(C)c1[c]cccc1S + hydrogen atom ([H]); 468.1
C-N: C[N]C + Sc1[c]cccc1; 398.2
C-H: [CH2]N(C)c1ccccc1S + hydrogen atom ([H]); 391.0
C-S: CN(C)c1[c]cccc1 + sulfanyl radical ([SH]); 363.7
S-H: CN(C)c1ccccc1[S] + hydrogen atom ([H]); 338.0
C-N: methyl radical ([CH3]) + C[N]c1ccccc1S; 276.5

CN(C)c1ccccc1[N+](=O)[O-]

C-H: CN(C)c1ccc[c]c1[N+](=O)[O-] + hydrogen atom ([H]); 479.4
C-H: CN(C)c1cc[c]cc1[N+](=O)[O-] + hydrogen atom ([H]); 479.3
C-H: CN(C)c1[c]cccc1[N+](=O)[O-] + hydrogen atom ([H]); 470.9
C-H: CN(C)c1c[c]ccc1[N+](=O)[O-] + hydrogen atom ([H]); 470.7
C-N: C[N]C + O=[N+]([O-])c1[c]cccc1; 386.3
C-H: [CH2]N(C)c1ccccc1[N+](=O)[O-] + hydrogen atom ([H]); 377.7
C-N: methyl radical ([CH3]) + C[N]c1ccccc1[N+](=O)[O-]; 298.1
C-N: CN(C)c1[c]cccc1 + O=[N+][O-]; 281.6

COC(=O)c1ccccc1C

C-H: COC(=O)c1c[c]ccc1C + hydrogen atom ([H]); 473.6
C-H: COC(=O)c1[c]cccc1C + hydrogen atom ([H]); 472.8
C-H: COC(=O)c1ccc[c]c1C + hydrogen atom ([H]); 471.7
C-H: COC(=O)c1cc[c]cc1C + hydrogen atom ([H]); 471.1
C-C: CO[C]=O + Cc1[c]cccc1; 443.2
C-C: COC(=O)c1[c]cccc1 + methyl radical ([CH3]); 429.0
C-H: [CH2]OC(=O)c1ccccc1C + hydrogen atom ([H]); 414.5
C-O: methoxy radical (C[O]) + Cc1ccccc1[C]=O; 413.1
C-H: [CH2]c1ccccc1C(=O)OC + hydrogen atom ([H]); 377.0
C-O: methyl radical ([CH3]) + Cc1ccccc1C([O])=O; 360.9

COC(=O)c1ccccc1C(=O)OC

C-H: COC(=O)c1[c]cccc1C(=O)OC + hydrogen atom ([H]); 476.7
C-H: COC(=O)c1c[c]ccc1C(=O)OC + hydrogen atom ([H]); 473.8
C-C: CO[C]=O + COC(=O)c1[c]cccc1; 430.5
C-H: [CH2]OC(=O)c1ccccc1C(=O)OC + hydrogen atom ([H]); 415.2
C-O: methoxy radical (C[O]) + COC(=O)c1ccccc1[C]=O; 409.6
C-O: methyl radical ([CH3]) + COC(=O)c1ccccc1C([O])=O; 366.9

COC(=O)c1ccccc1C(F)(F)F

C-F: COC(=O)c1ccccc1[C](F)F + fluorine atom ([F]); 499.0
C-H: COC(=O)c1[c]cccc1C(F)(F)F + hydrogen atom ([H]); 479.4
C-H: COC(=O)c1ccc[c]c1C(F)(F)F + hydrogen atom ([H]); 476.8
C-H: COC(=O)c1cc[c]cc1C(F)(F)F + hydrogen atom ([H]); 474.9
C-H: COC(=O)c1c[c]ccc1C(F)(F)F + hydrogen atom ([H]); 474.5
C-C: COC(=O)c1[c]cccc1 + F[C](F)F; 441.6
C-C: CO[C]=O + FC(F)(F)c1[c]cccc1; 431.7
C-H: [CH2]OC(=O)c1ccccc1C(F)(F)F + hydrogen atom ([H]); 417.1
C-O: methoxy radical (C[O]) + O=[C]c1ccccc1C(F)(F)F; 412.8
C-O: methyl radical ([CH3]) + [O]C(=O)c1ccccc1C(F)(F)F; 369.3

COC(=O)c1ccccc1C(N)=O

C-H: COC(=O)c1c[c]ccc1C(N)=O + hydrogen atom ([H]); 473.6
C-H: COC(=O)c1[c]cccc1C(N)=O + hydrogen atom ([H]); 473.1
C-H: COC(=O)c1cc[c]cc1C(N)=O + hydrogen atom ([H]); 472.6
C-H: COC(=O)c1ccc[c]c1C(N)=O + hydrogen atom ([H]); 471.7
N-H: COC(=O)c1ccccc1C([NH])=O + hydrogen atom ([H]); 463.8
C-C: CO[C]=O + NC(=O)c1[c]cccc1; 425.4
C-H: [CH2]OC(=O)c1ccccc1C(N)=O + hydrogen atom ([H]); 417.4
C-O: methoxy radical (C[O]) + NC(=O)c1ccccc1[C]=O; 414.0
C-C: COC(=O)c1[c]cccc1 + N[C]=O; 406.9
C-N: COC(=O)c1ccccc1[C]=O + amino radical ([NH2]); 405.7
C-O: methyl radical ([CH3]) + NC(=O)c1ccccc1C([O])=O; 370.7